**Isomers of C18H26N2, calculated (isolated molecules, 298.15 K, machine-learned potential, ±1.3 kJ/mol)**

isomer	relative enthalpy (kJ/mol)
C=C[C@H]1CCCC[C@@H]1CCc1nncc2c1CCCC2	0
C=C[C@H]1CCCC[C@H]1CCc1nncc2c1CCCC2	5